**Computed conformers (gas phase, atoms numbered as in the SMILES, hydrogens last, machine-learned potential, ±0.1 kcal/mol)**

**OCC[C@H]1O[C@](Cl)(NCc2ccccc2)[C@H]1F**

conformer: shape | energy above the lowest (kcal/mol)
- 1: H18-O1-C2-C3 -174°; O1-C2-C3-C4 63°; C2-C3-C4-O5 64°; O5-C6-N8-C9 174°; C6-N8-C9-C10 69° | 0.00
- 2: H18-O1-C2-C3 43°; O1-C2-C3-C4 -72°; C2-C3-C4-O5 62°; O5-C6-N8-C9 -28°; C6-N8-C9-C10 -68°; hydrogen bond O1-H···O5 2.06 Å | 0.79
- 3: H18-O1-C2-C3 -174°; O1-C2-C3-C4 63°; C2-C3-C4-O5 64°; O5-C6-N8-C9 179°; C6-N8-C9-C10 175° | 0.82
- 4: H18-O1-C2-C3 46°; O1-C2-C3-C4 -74°; C2-C3-C4-O5 59°; O5-C6-N8-C9 59°; C6-N8-C9-C10 179°; hydrogen bond O1-H···O5 2.06 Å | 1.06
- 5: H18-O1-C2-C3 72°; O1-C2-C3-C4 63°; C2-C3-C4-O5 68°; O5-C6-N8-C9 58°; C6-N8-C9-C10 179° | 1.58

**C/C(=C/[SiH3])[C@H]1CO1**

- 1: C1-C2-C5-C6 111° | 0.00
- 2: C1-C2-C5-C6 -126° | 2.45

**C/C(=C\[SiH3])[C@H]1CO1**

- 1: C1-C2-C5-C6 110° | 0.00
- 2: C1-C2-C5-C6 -134° | 1.69

**C#CC/C=N/CS**

- 1: C2-C3-C4-N5 130°; C4-N5-C6-S7 -111°; N5-C6-S7-H14 -61° | 0.00
- 2: C2-C3-C4-N5 -129°; C4-N5-C6-S7 -112°; N5-C6-S7-H14 -61° | 0.20
- 3: C2-C3-C4-N5 2°; C4-N5-C6-S7 -110°; N5-C6-S7-H14 -58° | 1.54
- 4: C2-C3-C4-N5 129°; C4-N5-C6-S7 -112°; N5-C6-S7-H14 -174° | 1.77

**C#CC/C=N\CS**

- 1: C2-C3-C4-N5 -180°; C4-N5-C6-S7 -84°; N5-C6-S7-H14 -57° | 0.00
- 2: C2-C3-C4-N5 -103°; C4-N5-C6-S7 -85°; N5-C6-S7-H14 -55° | 0.60
- 3: C2-C3-C4-N5 109°; C4-N5-C6-S7 -87°; N5-C6-S7-H14 64° | 1.24
- 4: C2-C3-C4-N5 -98°; C4-N5-C6-S7 -99°; N5-C6-S7-H14 68° | 1.69

**COC(=O)COCOC[S@](C)=O**

- 1: C1-O2-C3-O4 -1°; O2-C3-C5-O6 -31°; C3-C5-O6-C7 -83°; C5-O6-C7-O8 65°; O6-C7-O8-C9 76° | 0.00
- 2: C1-O2-C3-O4 1°; O2-C3-C5-O6 -167°; C3-C5-O6-C7 -72°; C5-O6-C7-O8 -129°; O6-C7-O8-C9 53° | 0.36
- 3: C1-O2-C3-O4 4°; O2-C3-C5-O6 143°; C3-C5-O6-C7 -79°; C5-O6-C7-O8 139°; O6-C7-O8-C9 -62° | 0.64
- 4: C1-O2-C3-O4 0°; O2-C3-C5-O6 5°; C3-C5-O6-C7 -81°; C5-O6-C7-O8 -69°; O6-C7-O8-C9 -70° | 1.48
- 5: C1-O2-C3-O4 5°; O2-C3-C5-O6 57°; C3-C5-O6-C7 75°; C5-O6-C7-O8 -67°; O6-C7-O8-C9 127° | 1.56